**Geometry and vibrations, calculated (isolated molecules, Å, at the energy minimum)**

O=C=NCB(O)O, C2H4BNO3

11
O=C=NCB(O)O C2H4BNO3
N -0.86 0.80 0.63
B 0.70 -0.91 -0.30
C -0.01 0.48 -0.52
O -2.25 2.56 1.39
H -0.12 -1.20 1.42
C -1.55 1.73 0.96
O 1.54 -1.35 -1.27
H -0.62 0.45 -1.42
H 0.73 1.27 -0.66
H 1.93 -2.20 -1.05
O 0.50 -1.64 0.82

Harmonic vibrations (cm^-1): 15, 96, 106, 222, 357, 434, 488, 584, 596, 646, 653, 783, 882, 921, 1029, 1056, 1235, 1268, 1405, 1459, 1463, 1476, 2325, 3046, 3092, 3820, 3861
Zero-point energy: 47.6 kcal/mol
Entropy at 298.15 K (vibrations below 60 cm^-1 counted as 60): 359.7 J/(mol K)
Rotational constants (GHz): 9.318, 1.148, 1.028

NC/N=C/CS, C3H8N2S

14
NC/N=C/CS C3H8N2S
S 0.62 -2.98 0.55
H -0.44 2.51 1.43
H -0.68 2.32 -0.91
N -0.60 0.41 -0.12
C 0.04 1.70 -0.36
C -0.03 -0.60 -0.63
H -1.52 -1.94 0.08
N 0.38 2.39 0.86
H 0.94 1.60 -0.97
C -0.56 -1.98 -0.41
H -0.66 -2.51 -1.36
H 0.90 -0.52 -1.22
H 0.57 -2.23 1.65
H 1.04 1.83 1.40

Harmonic vibrations (cm^-1): 46, 125, 140, 222, 272, 319, 382, 472, 540, 714, 797, 872, 925, 940, 1002, 1064, 1098, 1147, 1216, 1245, 1267, 1376, 1392, 1405, 1466, 1506, 1673, 1714, 2704, 3007, 3019, 3074, 3097, 3150, 3507, 3592
Zero-point energy: 72.2 kcal/mol
Entropy at 298.15 K (vibrations below 60 cm^-1 counted as 60): 362.8 J/(mol K)
Rotational constants (GHz): 7.639, 1.100, 1.013

NC/N=C\CS, C3H8N2S

14
NC/N=C\CS C3H8N2S
C 1.69 0.22 0.46
C 0.98 -0.43 -0.69
H 2.56 -0.37 0.73
H 1.19 2.38 -0.38
H -0.99 0.64 0.67
S 2.36 1.84 -0.02
H -2.74 -1.43 -0.38
N -2.56 -0.50 -0.04
H 1.61 -0.66 -1.55
N -0.26 -0.70 -0.79
H -2.76 0.13 -0.81
H -0.96 -1.06 1.14
H 1.06 0.32 1.34
C -1.16 -0.38 0.32

Harmonic vibrations (cm^-1): 27, 58, 200, 214, 260, 292, 386, 501, 595, 705, 821, 854, 875, 945, 975, 1016, 1078, 1159, 1220, 1226, 1262, 1387, 1404, 1410, 1478, 1492, 1677, 1700, 2704, 3025, 3076, 3078, 3108, 3151, 3506, 3587
Zero-point energy: 72.1 kcal/mol
Entropy at 298.15 K (vibrations below 60 cm^-1 counted as 60): 366.1 J/(mol K)
Rotational constants (GHz): 7.520, 1.165, 1.100

CN(C)CN(C)/C=C/CCO, C8H18N2O

29
CN(C)CN(C)/C=C/CCO C8H18N2O
C -1.49 -0.41 1.41
H 1.18 -4.40 0.68
H -0.97 4.42 -0.06
C 1.70 -1.83 0.53
H -0.44 -4.33 -0.01
H 0.96 -3.91 -1.01
H 1.28 3.50 0.41
C -0.16 0.65 -0.32
H 0.34 0.50 -1.27
H -0.11 -1.62 -1.41
C 0.53 -3.85 0.01
C -0.52 -1.75 -0.39
H 1.27 2.66 -1.14
H -1.49 2.63 -1.55
H -1.42 -2.36 -0.48
H -2.18 0.44 1.46
H -2.05 -1.32 1.57
H -0.76 -0.31 2.21
H 2.35 -2.38 1.20
H 0.18 4.86 -1.33
N 0.40 -2.48 0.47
C -0.06 1.84 0.30
N -0.88 -0.45 0.11
H 1.59 -0.81 0.90
C -0.35 4.03 -0.87
O -1.16 3.47 -1.89
H -0.54 1.99 1.26
H 2.18 -1.79 -0.46
C 0.64 3.01 -0.32

Harmonic vibrations (cm^-1): 38, 53, 68, 84, 122, 151, 194, 243, 251, 268, 283, 305, 338, 349, 387, 391, 419, 464, 477, 523, 639, 795, 864, 866, 890, 926, 971, 1008, 1044, 1052, 1072, 1093, 1111, 1123, 1132, 1149, 1183, 1207, 1228, 1230, 1286, 1300, 1308, 1327, 1352, 1378, 1401, 1416, 1424, 1432, 1443, 1463, 1476, 1479, 1488, 1493, 1498, 1506, 1510, 1519, 1520, 1524, 1704, 2935, 2938, 2945, 3000, 3002, 3028, 3054, 3075, 3077, 3079, 3086, 3098, 3125, 3136, 3136, 3153, 3170, 3786
Zero-point energy: 164.5 kcal/mol
Entropy at 298.15 K (vibrations below 60 cm^-1 counted as 60): 480.2 J/(mol K)
Rotational constants (GHz): 2.391, 0.432, 0.418

CC(=O)[C@H]1CC[C@H](C2CC2)C1, C10H16O

27
CC(=O)[C@H]1CC[C@H](C2CC2)C1 C10H16O
H 1.24 1.87 -0.52
C -0.14 0.38 1.55
H -0.36 1.19 2.25
C 0.01 0.14 -0.86
C -1.37 -0.31 -3.01
H -2.13 0.15 -3.62
C 0.07 -0.17 -3.44
C 1.36 0.44 1.11
C 1.31 0.79 -0.38
H -0.41 -0.32 4.32
C 0.15 -1.01 3.69
H -1.84 -0.12 0.27
H -1.66 -1.25 -2.54
C -0.44 0.57 -2.23
O -0.93 -1.87 1.75
H 0.14 -0.95 -0.86
C -0.96 0.51 0.26
H -1.28 1.55 0.13
H 1.82 -0.54 1.24
H 0.27 0.39 -4.34
H 1.93 1.16 1.70
H 2.19 0.44 -0.92
H 0.73 -1.00 -3.26
H 0.04 -2.02 4.07
C -0.38 -0.93 2.28
H -0.58 1.64 -2.35
H 1.20 -0.70 3.72

Harmonic vibrations (cm^-1): 30, 52, 88, 110, 123, 154, 221, 267, 305, 326, 422, 450, 523, 574, 595, 668, 754, 784, 827, 835, 874, 904, 913, 931, 954, 966, 987, 1000, 1029, 1035, 1049, 1074, 1115, 1128, 1135, 1140, 1174, 1200, 1204, 1223, 1233, 1265, 1284, 1302, 1307, 1335, 1345, 1360, 1376, 1400, 1448, 1474, 1474, 1481, 1486, 1494, 1509, 1520, 1771, 3011, 3030, 3040, 3040, 3043, 3059, 3098, 3108, 3112, 3121, 3138, 3140, 3146, 3163, 3226, 3239
Zero-point energy: 151.1 kcal/mol
Entropy at 298.15 K (vibrations below 60 cm^-1 counted as 60): 442.0 J/(mol K)
Rotational constants (GHz): 2.368, 0.609, 0.539

CC(=O)[C@H]1CC[C@@H](C2CC2)C1, C10H16O

27
CC(=O)[C@H]1CC[C@@H](C2CC2)C1 C10H16O
C 0.68 0.14 -0.29
H 4.11 -1.47 1.14
H -0.37 -2.69 1.08
C -2.61 2.23 -0.39
C 3.39 -1.32 0.34
H 3.42 -0.29 -0.01
H -1.07 3.79 -0.75
H -3.18 2.87 0.27
H -1.06 -0.45 1.70
C -1.35 2.78 -1.00
H 3.66 -1.95 -0.51
C -1.31 -0.75 0.68
C 2.00 -1.68 0.81
H 1.09 0.64 0.59
H -1.23 0.10 -1.28
H 1.18 -1.80 -1.14
H -2.38 -0.92 0.64
H -3.21 1.56 -0.99
H -1.11 2.48 -2.01
O 1.81 -2.14 1.92
H -0.96 -2.47 -0.57
C 0.88 -1.40 -0.17
C -0.48 -1.97 0.27
C -1.27 1.73 0.07
H -0.95 2.07 1.05
C -0.84 0.34 -0.28
H 1.16 0.56 -1.17

Harmonic vibrations (cm^-1): 24, 53, 70, 106, 126, 162, 206, 286, 301, 364, 403, 440, 524, 574, 590, 655, 736, 786, 830, 842, 878, 913, 924, 929, 941, 977, 980, 998, 1023, 1048, 1055, 1073, 1088, 1127, 1136, 1165, 1174, 1202, 1207, 1224, 1233, 1254, 1281, 1303, 1311, 1343, 1345, 1355, 1376, 1399, 1445, 1473, 1474, 1486, 1488, 1492, 1508, 1520, 1770, 2996, 3022, 3036, 3042, 3046, 3061, 3100, 3104, 3112, 3127, 3140, 3141, 3146, 3161, 3226, 3239
Zero-point energy: 151.1 kcal/mol
Entropy at 298.15 K (vibrations below 60 cm^-1 counted as 60): 443.8 J/(mol K)
Rotational constants (GHz): 2.428, 0.574, 0.512